**Reaction enthalpies from bond strengths (computed, isolated molecules, 298.15 K, bond dissociation enthalpies in kJ/mol, ±1.8 kJ/mol)**

NC(O)CBr + hydrogen sulfide (S) -> OC(S)CBr + ammonia (N); broken C-N in NC(O)CBr 358.9, S-H in hydrogen sulfide (S) 380.5; formed C-S in OC(S)CBr 282.9, N-H in ammonia (N) 448.6; ΔH 739.4 - 731.5 = 7.9 kJ/mol